Geometry, computed (isolated molecules, Å, at the energy minimum)

CS(=O)(=O)[C@H]1CC[C@@H]1N, C5H11NO2S:

Rotational constants (GHz): 2.265, 1.136, 0.925

20
CS(=O)(=O)[C@H]1CC[C@@H]1N
C -0.314 -2.533 -0.222
S 0.703 -1.478 0.761
O 0.621 -1.901 2.130
O 1.987 -1.378 0.124
C -0.093 0.094 0.611
C 0.664 1.299 1.207
C 0.178 2.125 -0.005
C -0.048 0.792 -0.762
N -1.162 0.559 -1.648
H -1.283 -2.636 0.259
H -0.416 -2.097 -1.212
H 0.197 -3.492 -0.265
H -1.108 0.002 0.999
H 0.368 1.617 2.201
H 1.738 1.129 1.175
H 0.862 2.848 -0.443
H -0.777 2.607 0.207
H 0.873 0.496 -1.265
H -2.004 0.993 -1.291
H -0.987 0.953 -2.562

O=C(Cc1ccccc1)N1CC[C@H]2CCN[C@H]21, C14H18N2O:

Rotational constants (GHz): 0.788, 0.350, 0.331

35
O=C(Cc1ccccc1)N1CC[C@H]2CCN[C@H]21
O 1.558 1.705 -1.793
C 0.713 1.607 -0.908
C -0.718 2.062 -1.132
C -1.659 0.887 -1.259
C -1.312 -0.204 -2.059
C -2.166 -1.294 -2.177
C -3.381 -1.307 -1.498
C -3.736 -0.224 -0.703
C -2.877 0.864 -0.584
N 1.004 1.053 0.290
C 0.069 0.774 1.374
C 1.004 0.490 2.543
C 2.195 -0.208 1.892
C 1.958 -1.698 1.544
C 1.840 -1.735 0.018
N 2.687 -0.614 -0.376
C 2.345 0.463 0.516
H -1.047 2.712 -0.321
H -0.706 2.644 -2.051
H -0.368 -0.193 -2.590
H -1.885 -2.131 -2.799
H -4.046 -2.155 -1.590
H -4.678 -0.225 -0.174
H -3.154 1.703 0.042
H -0.591 1.619 1.558
H -0.553 -0.096 1.141
H 0.532 -0.114 3.316
H 1.322 1.432 2.992
H 3.100 -0.090 2.483
H 2.812 -2.291 1.862
H 1.070 -2.096 2.036
H 0.794 -1.606 -0.290
H 2.207 -2.664 -0.413
H 2.579 -0.326 -1.340
H 3.088 1.254 0.455